# Enthalpies of isomers of C6H13O4P (computed, gas phase, 298.15 K, ±0.9 kJ/mol)

isomer: enthalpy above the lowest of these (kJ/mol)
- C/C=C/COP(=O)(OC)OC: 0
- C/C=C\COP(=O)(OC)OC: 4